## Binding of pairs of molecules (computed, gas phase, best geometry found, against the relaxed molecules far apart, ±0.004 eV)

pair: interaction energy (eV)
NS(=O)(=O)CF with C (methane): -0.080
FCBr with S (hydrogen sulfide): -0.121
CN(C)CC=S with CC#N (acetonitrile): -0.186
NCCCN=O with c1ccncc1 (pyridine): -0.205
Cl (hydrogen chloride) with c1ccc2[nH]ccc2c1 (indole): -0.207
C[C@@H](N)[N+](=O)[O-] with CCO (ethanol): -0.210
[SiH3]/C=C/S with c1cc[nH]c1 (pyrrole): -0.229
C=CCC(F)F with OC=O: -0.280
C#CC/C=C/S with O=c1cc[nH]c(=O)[nH]1 (uracil): -0.288
c1cc[nH]c1 (pyrrole) with OCCO (ethylene glycol): -0.309
C=CC=O (acrolein) with OC=O: -0.460
[F-] (fluoride) with OO (hydrogen peroxide): -1.744